Calculated conformers of C=C[C@@H]1CC[C@@H](C2CCC2)C1=O (isolated molecules, atoms numbered as in the SMILES, hydrogens last, from a machine-learned potential, ±0.4 kJ/mol)

conformer: shape | ΔE (kJ/mol)
- 1: C1-C2-C3-C4 -12°; C5-C6-C7-C8 -66° | 0.00
- 2: C1-C2-C3-C4 -11°; C5-C6-C7-C8 58° | 0.83
- 3: C1-C2-C3-C4 -11°; C5-C6-C7-C8 73° | 1.67
- 4: C1-C2-C3-C4 -121°; C5-C6-C7-C8 -171° | 2.69
- 5: C1-C2-C3-C4 -12°; C5-C6-C7-C8 -166° | 3.99